Conformers of C=C/C=C(\Cc1ccccc1)C(=O)[N+](=O)[O-] (calculated, isolated molecules, atoms numbered as in the SMILES, hydrogens last, from a machine-learned potential, ±0.004 eV):

conformer: shape | relative energy (eV)
1: C1-C2-C3-C4 179°; C3-C4-C5-C6 -101°; C4-C5-C6-C7 71°; C3-C4-C12-O13 -178°; C4-C12-N14-O15 87° | 0.000
2: C1-C2-C3-C4 -179°; C3-C4-C5-C6 -122°; C4-C5-C6-C7 -128°; C3-C4-C12-O13 9°; C4-C12-N14-O15 -127° | 0.047
3: C1-C2-C3-C4 -179°; C3-C4-C5-C6 114°; C4-C5-C6-C7 -55°; C3-C4-C12-O13 -3°; C4-C12-N14-O15 122° | 0.047
4: C1-C2-C3-C4 179°; C3-C4-C5-C6 67°; C4-C5-C6-C7 -135°; C3-C4-C12-O13 4°; C4-C12-N14-O15 -99° | 0.070